# Deprotonation enthalpies of CC(=O)Nc1cccc2ccc(N(C)C)cc12 (computed, isolated molecules, 298.15 K, from a machine-learned potential, ±3 kJ/mol)

| ion formed | atom | deprotonation enthalpy (kJ/mol) |
| --- | --- | --- |
| CC(=O)[N-]c1cccc2ccc(N(C)C)cc12 | N | 1442 |
| [CH2-]C(=O)Nc1cccc2ccc(N(C)C)cc12 | C | 1534 |